**Enthalpies of isomers, calculated (gas phase, 298.15 K, ±0.4 kcal/mol)**

**C15H30BNO3Si**

isomer: ΔH relative to the lowest isomer listed (kcal/mol)
C[Si](C)(C)N1CCC[C@@H](B(O)O)[C@H]2C[C@@H](C=O)CC[C@H]2C1: 9.7
C[Si](C)(C)N1CCC[C@@H](B(O)O)[C@H]2C[C@@H](C=O)CC[C@@H]2C1: 4.5
C[Si](C)(C)N1CCC[C@@H](B(O)O)[C@@H]2C[C@H](C=O)CC[C@@H]2C1: 4.3
C[Si](C)(C)N1CCC[C@@H](B(O)O)[C@H]2C[C@H](C=O)CC[C@@H]2C1: 0.0

**C7H13NO3**

COC[C@@H]1CC[C@@H]([N+](=O)[O-])C1: 28.9
CO[C@H]1CC[C@@H]([N+](=O)[O-])CC1: 22.5
O=[N+]([O-])[C@H]1CC[C@H](CO)CC1: 14.1
NC(=O)[C@@H]1CCC[C@@H](OO)C1: 0.0